Bond dissociation enthalpies of CSc1cscc1N (computed, gas phase, 298.15 K, ±0.5 kcal/mol)

bond	radicals formed	bond dissociation enthalpy (kcal/mol)
C-S	[CH3] (methyl radical) + Nc1cscc1[S]	63.6
N-H	CSc1cscc1[NH] + [H] (hydrogen atom)	89.5
C-S	C[S] + Nc1[c]csc1	91.5
C-H	[CH2]Sc1cscc1N + [H] (hydrogen atom)	95.2
C-N	CSc1[c]csc1 + [NH2] (amino radical)	107.6
C-H	CSc1cs[c]c1N + [H] (hydrogen atom)	117.9
C-H	CSc1[c]scc1N + [H] (hydrogen atom)	118.4